**Computed bond dissociation enthalpies (gas phase, 298.15 K, some bonds left out, machine-learned potential, ±0.02 eV)**

**Cc1nnccc1[Si](C)(C)CC=NO**

bond	radicals formed	bond dissociation enthalpy (eV)
C-H	Cc1nnc[c]c1[Si](C)(C)CC=NO + [H]	4.727
C-H	Cc1nn[c]cc1[Si](C)(C)CC=NO + [H]	4.697
C-H	Cc1nnccc1[Si](C)(C)C[C]=NO + [H]	4.535
C-H	[CH2][Si](C)(CC=NO)c1ccnnc1C + [H]	4.381
C-Si	Cc1[c]ccnn1 + C[Si](C)CC=NO	4.380
C-C	[CH3] + C[Si](C)(CC=NO)c1[c]nncc1	4.317
C-C	[CH2][Si](C)(C)c1ccnnc1C + [CH]=NO	4.223
C-H	[CH2]c1nnccc1[Si](C)(C)CC=NO + [H]	4.039
C-Si	Cc1nnccc1[Si](C)CC=NO + [CH3]	3.952
C-H	Cc1nnccc1[Si](C)(C)[CH]C=NO + [H]	3.778
O-H	Cc1nnccc1[Si](C)(C)CC=N[O] + [H]	3.702
C-Si	Cc1nnccc1[Si](C)C + [CH2]C=NO	3.363
N-O	Cc1nnccc1[Si](C)(C)CC=[N] + [OH]	2.741

**Cc1nncn1C(C)(C)C**

bond	radicals formed	bond dissociation enthalpy (eV)
C-H	Cc1nn[c]n1C(C)(C)C + [H]	5.032
C-C	[CH3] + CC(C)(C)n1[c]nnc1	4.720
C-H	[CH2]C(C)(C)n1cnnc1C + [H]	4.464
C-H	[CH2]c1nncn1C(C)(C)C + [H]	3.958
C-C	C[C](C)n1cnnc1C + [CH3]	3.666

**Cc1nncn1CCO**

bond	radicals formed	bond dissociation enthalpy (eV)
C-H	Cc1nn[c]n1CCO + [H]	5.099
C-C	[CH3] + OCCn1[c]nnc1	4.873
O-H	Cc1nncn1CC[O] + [H]	4.632
C-H	Cc1nncn1C[CH]O + [H]	4.168
C-O	[CH2]Cn1cnnc1C + [OH]	4.137
C-H	Cc1nncn1[CH]CO + [H]	4.112
C-H	[CH2]c1nncn1CCO + [H]	3.975
C-C	[CH2]n1cnnc1C + [CH2]O	3.565